**Computed conformers (isolated molecules, atoms numbered as in the SMILES, hydrogens last, ±0.1 kcal/mol)**

O=C(O)[C@H](Nc1ccc(Cl)cc1)c1cccs1

| conformer | shape | relative energy (kcal/mol) |
| --- | --- | --- |
| 1 | O1-C2-O3-H18 1°; O1-C2-C4-N5 0°; C2-C4-N5-C6 152°; C4-N5-C6-C7 -161°; C2-C4-C13-C14 -85° | 0.00 |
| 2 | O1-C2-O3-H18 2°; O1-C2-C4-N5 22°; C2-C4-N5-C6 -175°; C4-N5-C6-C7 161°; C2-C4-C13-C14 -97° | 0.62 |
| 3 | O1-C2-O3-H18 175°; O1-C2-C4-N5 -159°; C2-C4-N5-C6 88°; C4-N5-C6-C7 154°; C2-C4-C13-C14 16° | 2.23 |
| 4 | O1-C2-O3-H18 0°; O1-C2-C4-N5 -146°; C2-C4-N5-C6 177°; C4-N5-C6-C7 -17°; C2-C4-C13-C14 102° | 2.69 |
| 5 | O1-C2-O3-H18 173°; O1-C2-C4-N5 -17°; C2-C4-N5-C6 154°; C4-N5-C6-C7 -161°; C2-C4-C13-C14 87°; hydrogen bond N5-H···O1 2.11 Å | 2.87 |

O=C(O)C(Nc1ccc(F)cc1)C(=O)O

| conformer | shape | relative energy (kcal/mol) |
| --- | --- | --- |
| 1 | O1-C2-O3-H16 -176°; O1-C2-C4-N5 -179°; C2-C4-N5-C6 103°; C4-N5-C6-C7 -36°; C2-C4-C13-O14 136°; hydrogen bond N5-H···O14 2.11 Å; hydrogen bond O15-H···O1 1.86 Å | 0.00 |
| 2 | O1-C2-O3-H16 -174°; O1-C2-C4-N5 159°; C2-C4-N5-C6 -92°; C4-N5-C6-C7 -154°; C2-C4-C13-O14 -122°; hydrogen bond N5-H···O14 2.13 Å | 2.86 |
| 3 | O1-C2-O3-H16 176°; O1-C2-C4-N5 -30°; C2-C4-N5-C6 -53°; C4-N5-C6-C7 161°; C2-C4-C13-O14 -28°; hydrogen bond O3-H···O14 1.74 Å | 3.17 |
| 4 | O1-C2-O3-H16 -1°; O1-C2-C4-N5 7°; C2-C4-N5-C6 -146°; C4-N5-C6-C7 158°; C2-C4-C13-O14 128°; hydrogen bond N5-H···O1 2.17 Å | 3.57 |
| 5 | O1-C2-O3-H16 -4°; O1-C2-C4-N5 -5°; C2-C4-N5-C6 -127°; C4-N5-C6-C7 -37°; C2-C4-C13-O14 -26°; hydrogen bond N5-H···O1 2.18 Å | 4.35 |